Conformers of C#Cc1[nH]ncc1O[C@H]1CCC[C@H](C=C)C1 (calculated, isolated molecules, atoms numbered as in the SMILES, hydrogens last, ±0.4 kJ/mol)

conformer	shape	ΔE (kJ/mol)
1	C6-C7-O8-C9 -18°; C7-O8-C9-C10 169°; C12-C13-C14-C15 -2°; O8 on C9 axial; C14 on C13 equatorial	0.00
2	C6-C7-O8-C9 -13°; C7-O8-C9-C10 168°; C12-C13-C14-C15 -2°; O8 on C9 axial; C14 on C13 equatorial	0.00
3	C6-C7-O8-C9 -122°; C7-O8-C9-C10 65°; C12-C13-C14-C15 -3°; O8 on C9 axial; C14 on C13 equatorial	1.70
4	C6-C7-O8-C9 5°; C7-O8-C9-C10 77°; C12-C13-C14-C15 121°; O8 on C9 equatorial; C14 on C13 axial	7.12
5	C6-C7-O8-C9 58°; C7-O8-C9-C10 69°; C12-C13-C14-C15 123°; O8 on C9 equatorial; C14 on C13 axial	9.26